Conformers, computed (isolated molecules, atoms numbered as in the SMILES, hydrogens last, ±0.1 kcal/mol)

**C=C[C@H]1CC[C@H]2CSCN[C@]21SC1CCC1**

conformer: shape | ΔE (kcal/mol)
1: C1-C2-C3-C4 2°; N10-C11-S12-C13 36°; C11-S12-C13-C14 141°; C5 on C6 axial; S12 on C11 axial; C3 on C11 equatorial | 0.00
2: C1-C2-C3-C4 136°; N10-C11-S12-C13 -170°; C11-S12-C13-C14 92°; C5 on C6 axial; S12 on C11 axial; C3 on C11 equatorial | 0.82
3: C1-C2-C3-C4 122°; N10-C11-S12-C13 178°; C11-S12-C13-C14 171°; C5 on C6 axial; S12 on C11 axial; C3 on C11 equatorial | 1.09
4: C1-C2-C3-C4 130°; N10-C11-S12-C13 -165°; C11-S12-C13-C14 -176°; C5 on C6 axial; S12 on C11 axial; C3 on C11 equatorial | 1.22
5: C1-C2-C3-C4 139°; N10-C11-S12-C13 58°; C11-S12-C13-C14 97° | 1.36

**C=C[C@H]1CC[C@H]2CSCN[C@@]21SC1CCC1**

1: C1-C2-C3-C4 124°; N10-C11-S12-C13 -41°; C11-S12-C13-C14 -144°; C5 on C6 equatorial; S12 on C11 axial; C3 on C11 equatorial | 0.00
2: C1-C2-C3-C4 9°; N10-C11-S12-C13 -45°; C11-S12-C13-C14 -123°; C5 on C6 equatorial; S12 on C11 axial; C3 on C11 equatorial | 1.09
3: C1-C2-C3-C4 10°; N10-C11-S12-C13 -44°; C11-S12-C13-C14 146°; C5 on C6 equatorial; S12 on C11 axial; C3 on C11 equatorial | 3.18
4: C1-C2-C3-C4 127°; N10-C11-S12-C13 175°; C11-S12-C13-C14 161°; C5 on C6 equatorial; S12 on C11 axial; C3 on C11 equatorial | 5.13
5: C1-C2-C3-C4 130°; N10-C11-S12-C13 45°; C11-S12-C13-C14 105° | 5.64

**C=C[C@H]1CC[C@@H]2CSCN[C@]21SC1CCC1**

1: C1-C2-C3-C4 137°; N10-C11-S12-C13 81°; C11-S12-C13-C14 -161°; C5 on C6 equatorial; S12 on C11 axial; C3 on C11 equatorial | 0.00
2: C1-C2-C3-C4 -5°; N10-C11-S12-C13 70°; C11-S12-C13-C14 98°; C5 on C6 equatorial; S12 on C11 axial; C3 on C11 equatorial | 1.37
3: C1-C2-C3-C4 117°; N10-C11-S12-C13 68°; C11-S12-C13-C14 -163°; C5 on C6 equatorial; S12 on C11 axial; C3 on C11 equatorial | 1.60
4: C1-C2-C3-C4 -6°; N10-C11-S12-C13 60°; C11-S12-C13-C14 -86°; C5 on C6 equatorial; S12 on C11 axial; C3 on C11 equatorial | 2.81
5: C1-C2-C3-C4 128°; N10-C11-S12-C13 -38°; C11-S12-C13-C14 -107° | 5.18

**C=C[C@H]1CC[C@@H]2CSCN[C@@]21SC1CCC1**

1: C1-C2-C3-C4 -8°; N10-C11-S12-C13 -56°; C11-S12-C13-C14 88°; C5 on C6 axial; S12 on C11 axial; C3 on C11 equatorial | 0.00
2: C1-C2-C3-C4 124°; N10-C11-S12-C13 -39°; C11-S12-C13-C14 -156° | 0.29
3: C1-C2-C3-C4 129°; N10-C11-S12-C13 -41°; C11-S12-C13-C14 93° | 0.86
4: C1-C2-C3-C4 6°; N10-C11-S12-C13 -45°; C11-S12-C13-C14 -116° | 1.12
5: C1-C2-C3-C4 -6°; N10-C11-S12-C13 -43°; C11-S12-C13-C14 -173°; C5 on C6 axial; S12 on C11 axial; C3 on C11 equatorial | 1.25

**C=C[C@H]1CC[C@H]2NCCC[C@H](/C=N/c3ccc(Cl)cc3)[C@@H]2C1**

1: C1-C2-C3-C4 -137°; C10-C11-C12-N13 177°; C12-N13-C14-C15 -46°; C2 on C3 axial; N7 on C6 equatorial; C11 on C21 equatorial | 0.00
2: C1-C2-C3-C4 122°; C10-C11-C12-N13 124°; C12-N13-C14-C15 47°; C2 on C3 axial; N7 on C6 equatorial; C11 on C21 equatorial | 0.49
3: C1-C2-C3-C4 7°; C10-C11-C12-N13 -6°; C12-N13-C14-C15 -49°; C2 on C3 axial; N7 on C6 equatorial; C11 on C21 equatorial | 1.86
4: C1-C2-C3-C4 -2°; C10-C11-C12-N13 -9°; C12-N13-C14-C15 -49° | 3.15

**C=C[C@H]1CC[C@H]2NCCC[C@@H](/C=N/c3ccc(Cl)cc3)[C@H]2C1**

1: C1-C2-C3-C4 -2°; C10-C11-C12-N13 6°; C12-N13-C14-C15 -132°; C2 on C3 equatorial; N7 on C6 axial; C11 on C21 equatorial | 0.00
2: C1-C2-C3-C4 118°; C10-C11-C12-N13 1°; C12-N13-C14-C15 -48°; C2 on C3 equatorial; N7 on C6 axial; C11 on C21 equatorial | 0.02
3: C1-C2-C3-C4 -1°; C10-C11-C12-N13 -135°; C12-N13-C14-C15 47°; C2 on C3 equatorial; N7 on C6 axial; C11 on C21 equatorial | 0.36
4: C1-C2-C3-C4 -2°; C10-C11-C12-N13 4°; C12-N13-C14-C15 137°; C2 on C3 equatorial; N7 on C6 axial; C11 on C21 equatorial | 0.42
5: C1-C2-C3-C4 124°; C10-C11-C12-N13 -101°; C12-N13-C14-C15 47° | 2.56